## Geometry of N[C@H]1CN[C@H](C(=O)OCS(=O)(=O)N[C@H]2CC[C@H](OC(F)(F)F)N2)O1, C10H17F3N4O6S (computed, gas phase, Å, at the energy minimum)

41
N[C@H]1CN[C@H](C(=O)OCS(=O)(=O)N[C@H]2CC[C@H](OC(F)(F)F)N2)O1 C10H17F3N4O6S
N -0.107 0.242 -3.282
C 1.109 0.506 -2.605
C 1.964 1.570 -3.271
N 2.795 2.096 -2.191
C 2.011 1.913 -0.989
C 2.837 1.209 0.080
O 3.905 0.695 -0.093
O 2.165 1.213 1.254
C 2.658 0.336 2.249
S 1.738 -1.196 2.168
O 2.168 -1.968 3.289
O 1.844 -1.666 0.824
N 0.208 -0.738 2.442
C -0.760 -0.573 1.346
C -1.332 -1.886 0.785
C -2.744 -1.981 1.368
C -3.140 -0.531 1.609
O -3.925 0.094 0.518
C -3.511 0.103 -0.743
F -2.267 0.585 -0.901
F -4.330 0.870 -1.448
F -3.511 -1.114 -1.317
N -1.913 0.101 1.903
O 0.889 1.090 -1.292
H -0.635 -0.486 -2.823
H -0.684 1.072 -3.312
H 1.659 -0.429 -2.478
H 1.315 2.351 -3.670
H 2.576 1.178 -4.078
H 3.635 1.535 -2.101
H 1.623 2.852 -0.591
H 2.483 0.785 3.221
H 3.706 0.092 2.093
H -0.161 -1.089 3.314
H -0.256 0.000 0.570
H -1.367 -1.823 -0.300
H -0.702 -2.731 1.044
H -2.733 -2.478 2.338
H -3.451 -2.499 0.729
H -3.861 -0.408 2.411
H -1.899 1.106 1.927

Rotational constants (GHz): 0.280, 0.186, 0.126